Conformers (computed, gas phase, atoms numbered as in the SMILES, hydrogens last, machine-learned potential, ±0.4 kJ/mol)

**CS(=O)(=O)[C@@H](CO)c1nnc(F)o1**

conformer: shape, energy above the lowest (kJ/mol)
1: C1-S2-C5-C6 162°; S2-C5-C6-O7 -77°; C5-C6-O7-H20 64°; S2-C5-C8-N9 86°; hydrogen bond O7-H···O4 2.05 Å, 0.00
2: C1-S2-C5-C6 -65°; S2-C5-C6-O7 -69°; C5-C6-O7-H20 54°; S2-C5-C8-N9 -83°; hydrogen bond O7-H···O3 2.02 Å, 2.64
3: C1-S2-C5-C6 155°; S2-C5-C6-O7 -77°; C5-C6-O7-H20 68°; S2-C5-C8-N9 -115°; hydrogen bond O7-H···O3 2.05 Å, 6.91
4: C1-S2-C5-C6 -172°; S2-C5-C6-O7 76°; C5-C6-O7-H20 -60°; S2-C5-C8-N9 115°; hydrogen bond O7-H···O4 2.12 Å, 7.87
5: C1-S2-C5-C6 167°; S2-C5-C6-O7 -177°; C5-C6-O7-H20 -176°; S2-C5-C8-N9 89°, 9.28

**CO[C@@](O)(Cc1ccco1)C(F)F**

1: C1-O2-C3-O4 -61°; O2-C3-O4-H17 -64°; O2-C3-C5-C6 57°; C3-C5-C6-C7 94°; O2-C3-C11-F12 73°, 0.00
2: C1-O2-C3-O4 54°; O2-C3-O4-H17 76°; O2-C3-C5-C6 -60°; C3-C5-C6-C7 116°; O2-C3-C11-F12 -52°, 8.15
3: C1-O2-C3-O4 -36°; O2-C3-O4-H17 95°; O2-C3-C5-C6 -64°; C3-C5-C6-C7 116°; O2-C3-C11-F12 -176°, 8.51
4: C1-O2-C3-O4 49°; O2-C3-O4-H17 78°; O2-C3-C5-C6 -59°; C3-C5-C6-C7 117°; O2-C3-C11-F12 73°, 10.58

**CC(=O)N[C@@H](Br)CCc1cccs1**

1: C1-C2-N4-C5 -174°; C2-N4-C5-Br6 86°; N4-C5-C7-C8 -68°; C5-C7-C8-C9 59°; C7-C8-C9-C10 -107°, 0.00
2: C1-C2-N4-C5 -173°; C2-N4-C5-Br6 88°; N4-C5-C7-C8 -69°; C5-C7-C8-C9 62°; C7-C8-C9-C10 65°, 3.92
3: C1-C2-N4-C5 11°; C2-N4-C5-Br6 82°; N4-C5-C7-C8 60°; C5-C7-C8-C9 52°; C7-C8-C9-C10 -111°, 4.98
4: C1-C2-N4-C5 14°; C2-N4-C5-Br6 78°; N4-C5-C7-C8 174°; C5-C7-C8-C9 -53°; C7-C8-C9-C10 107°, 5.57
5: C1-C2-N4-C5 -171°; C2-N4-C5-Br6 85°; N4-C5-C7-C8 61°; C5-C7-C8-C9 58°; C7-C8-C9-C10 74°, 8.16

**CC(=O)Nc1nc(C(C)C)c[nH]1**

1: C1-C2-N4-C5 -180°; C2-N4-C5-N6 -180°; N6-C7-C8-C9 60°; hydrogen bond N12-H···O3 2.06 Å, 0.00
2: C1-C2-N4-C5 180°; C2-N4-C5-N6 180°; N6-C7-C8-C9 62°; hydrogen bond N12-H···O3 2.06 Å, 0.43
3: C1-C2-N4-C5 -180°; C2-N4-C5-N6 -180°; N6-C7-C8-C9 117°; hydrogen bond N12-H···O3 2.06 Å, 6.54
4: C1-C2-N4-C5 -1°; C2-N4-C5-N6 1°; N6-C7-C8-C9 61°, 32.63